Computed enthalpies of isomers (gas phase, 298.15 K, ±0.3 kcal/mol):

C12H15ClN6O

isomer	relative enthalpy (kcal/mol)
N[C@@H]1CC[C@@](Cl)(COc2ccnc3nnncc23)CN1	0.7
N[C@@H]1CC[C@](Cl)(COc2ccnc3nnncc23)CN1	0.0

C9H15ClN2O4S2

isomer	relative enthalpy (kcal/mol)
CS[C@@H]1[C@H]2C[C@@H]([N+](=O)[O-])CC[C@@]21S(=O)(=O)[C@@H](N)Cl	34.4
CS[C@@H]1[C@@H]2C[C@@H]([N+](=O)[O-])CC[C@]12S(=O)(=O)[C@@H](N)Cl	0.0

C12H14N4O5S3

isomer	relative enthalpy (kcal/mol)
C#C[C@@]12COCS[C@@]1(CN)C[C@](C=O)(S(=O)(=O)c1nnno1)CS2	6.2
C#C[C@@]12COCS[C@]1(CN)C[C@@](C=O)(S(=O)(=O)c1nnno1)CS2	0.0
C#C[C@@]12COCS[C@@]1(CN)C[C@@](C=O)(S(=O)(=O)c1nnno1)CS2	1.5
C#C[C@@]12COCS[C@]1(CN)C[C@](C=O)(S(=O)(=O)c1nnno1)CS2	5.0

C8H13ClN4O

isomer	relative enthalpy (kcal/mol)
COCc1n[nH]nc1/C(=C\Cl)N(C)C	0.0
COCc1n[nH]nc1/C(=C/Cl)N(C)C	1.4